# Calculated geometry and vibrations (isolated molecules, Å, at the energy minimum)

## CO[C@@H]1CCN(C(C)(C)C)C1, C9H19NO

Frequencies (harmonic, cm-1): 18, 53, 121, 143, 200, 211, 237, 260, 279, 284, 304, 321, 357, 365, 422, 456, 482, 505, 566, 680, 766, 818, 872, 917, 927, 942, 957, 975, 997, 1022, 1043, 1046, 1079, 1105, 1116, 1155, 1183, 1188, 1205, 1238, 1241, 1257, 1268, 1291, 1299, 1328, 1334, 1361, 1379, 1396, 1401, 1414, 1425, 1477, 1481, 1484, 1490, 1498, 1501, 1508, 1510, 1512, 1518, 1523, 1531, 2956, 2982, 2996, 3018, 3035, 3036, 3041, 3052, 3069, 3103, 3106, 3111, 3114, 3118, 3120, 3121, 3123, 3125, 3138
Zero-point energy: 721 kJ/mol
Entropy at 298.15 K (vibrations below 60 cm^-1 counted as 60): 452.2 J/(mol K)
Rotational constants (GHz): 2.386, 0.601, 0.563

30
CO[C@@H]1CCN(C(C)(C)C)C1
C 0.1719 -1.9754 3.5941
O 0.1478 -1.8168 2.1947
C 0.6071 -0.5372 1.7900
C -0.4574 0.5588 1.9522
C -1.0154 0.7122 0.5462
N 0.1873 0.5740 -0.2691
C 0.0091 0.5937 -1.7304
C -0.5549 1.9565 -2.1234
C 1.3814 0.4355 -2.3794
C -0.9251 -0.5057 -2.2489
C 0.8687 -0.5959 0.2813
H -0.4650 -1.2447 4.1003
H -0.1964 -2.9737 3.8117
H 1.1910 -1.8742 3.9809
H 1.5164 -0.2996 2.3504
H 0.0071 1.4929 2.2649
H -1.2116 0.2791 2.6856
H -1.4924 1.6757 0.3838
H -1.7528 -0.0799 0.3490
H 0.0767 2.7513 -1.7275
H -1.5675 2.0967 -1.7475
H -0.5911 2.0439 -3.2091
H 1.3008 0.5910 -3.4549
H 2.0769 1.1687 -1.9713
H 1.7908 -0.5609 -2.2181
H -0.5688 -1.4988 -1.9768
H -0.9788 -0.4595 -3.3368
H -1.9363 -0.3853 -1.8615
H 1.9299 -0.5758 0.0447
H 0.4507 -1.5466 -0.0750

## CO[C@@H]1CCN(CO)C1, C6H13NO2

Frequencies (harmonic, cm-1): 36, 120, 125, 143, 206, 264, 289, 326, 364, 399, 448, 524, 638, 664, 790, 884, 923, 976, 998, 1025, 1045, 1087, 1102, 1115, 1160, 1167, 1188, 1202, 1212, 1229, 1252, 1284, 1292, 1325, 1332, 1356, 1380, 1394, 1413, 1446, 1480, 1483, 1502, 1508, 1517, 1523, 1534, 2947, 2963, 2979, 2999, 3018, 3037, 3056, 3072, 3101, 3121, 3128, 3142, 3823
Zero-point energy: 515 kJ/mol
Entropy at 298.15 K (vibrations below 60 cm^-1 counted as 60): 398.7 J/(mol K)
Rotational constants (GHz): 4.946, 0.805, 0.738

22
CO[C@@H]1CCN(CO)C1
C -2.7013 -1.3167 -1.2904
O -2.0662 -0.4058 -0.4224
C -0.7340 -0.1359 -0.8151
C 0.2619 -1.2473 -0.4209
C 1.0590 -0.6315 0.7213
N 1.1165 0.7761 0.3335
C 1.6317 1.6449 1.3588
O 3.0039 1.4226 1.5685
C -0.2568 1.0937 -0.0412
H -2.7626 -0.9109 -2.3048
H -3.7044 -1.4805 -0.9083
H -2.1752 -2.2745 -1.3303
H -0.7134 0.0427 -1.8944
H 0.9233 -1.4802 -1.2536
H -0.2603 -2.1561 -0.1281
H 0.5205 -0.7464 1.6750
H 2.0575 -1.0427 0.8400
H 1.4330 2.6770 1.0556
H 1.1528 1.4652 2.3304
H 3.4257 1.4951 0.7084
H -0.9095 1.1971 0.8382
H -0.3021 2.0141 -0.6201

## CO[C@@H]1CCN(c2ccccc2)C1, C11H15NO

Frequencies (harmonic, cm-1): 36, 70, 99, 122, 174, 190, 219, 239, 296, 354, 402, 421, 452, 483, 517, 624, 655, 703, 721, 760, 822, 824, 870, 878, 886, 948, 971, 979, 988, 989, 1010, 1022, 1055, 1086, 1107, 1128, 1153, 1172, 1187, 1201, 1206, 1209, 1232, 1244, 1272, 1313, 1330, 1343, 1370, 1373, 1384, 1396, 1414, 1480, 1483, 1493, 1502, 1514, 1519, 1530, 1547, 1623, 1657, 2997, 3000, 3006, 3026, 3052, 3058, 3066, 3079, 3140, 3141, 3178, 3184, 3202, 3206, 3212
Zero-point energy: 639 kJ/mol
Entropy at 298.15 K (vibrations below 60 cm^-1 counted as 60): 447.0 J/(mol K)
Rotational constants (GHz): 1.775, 0.448, 0.403

28
CO[C@@H]1CCN(c2ccccc2)C1
C 3.0623 1.9135 -0.4442
O 1.6868 2.1244 -0.6674
C 1.1405 1.2421 -1.6307
C -0.2561 1.7455 -1.9534
C -1.0831 1.2180 -0.7897
N -0.4769 -0.0775 -0.5344
C -0.8997 -0.8899 0.4929
C -0.2025 -2.0671 0.8124
C -0.6455 -2.8952 1.8342
C -1.7880 -2.5848 2.5632
C -2.4833 -1.4224 2.2502
C -2.0522 -0.5809 1.2338
C 0.8819 -0.1490 -1.0489
H 3.2641 0.9263 -0.0199
H 3.6286 2.0174 -1.3750
H 3.3909 2.6709 0.2613
H 1.7971 1.2019 -2.5053
H -0.5973 1.2971 -2.8863
H -0.2790 2.8281 -2.0435
H -1.0054 1.8815 0.0789
H -2.1368 1.1075 -1.0464
H 0.6782 -2.3420 0.2507
H -0.0884 -3.7946 2.0581
H -2.1280 -3.2330 3.3573
H -3.3728 -1.1584 2.8056
H -2.6082 0.3194 1.0184
H 0.9779 -0.9212 -1.8184
H 1.5951 -0.3777 -0.2535